Computed electron affinities of radicals (isolated molecules, 298.15 K, ±0.02 eV)

radical,anion,electron affinity (eV)
C=CC(C)CCC[O],C=CC(C)CCC[O-],1.914